Computed bond lengths and angles (gas phase, atoms numbered as in the SMILES, hydrogens last):

NCNc1cccc(O)c1:

bond: length (Å)
N1-C2: 1.450
C2-N3: 1.451
N3-C4: 1.389
C4:C5: 1.403
C5:C6: 1.383
C6:C7: 1.392
C7:C8: 1.388
C8-O9: 1.365
C8:C10: 1.391
C10:C4: 1.396

angle: value (degrees)
N1-C2-N3: 117.9
C2-N3-C4: 120.9
N3-C4-C5: 119.3
N3-C4-C10: 121.7
C5-C4-C10: 119.0
C4-C5-C6: 120.2
C5-C6-C7: 121.2
C6-C7-C8: 118.4
C7-C8-O9: 122.2
C7-C8-C10: 121.4
O9-C8-C10: 116.4
C8-C10-C4: 119.9

NCNc1cccc([N+](=O)[O-])c1:

bond: length (Å)
N1-C2: 1.447
C2-N3: 1.454
N3-C4: 1.383
C4:C5: 1.404
C5:C6: 1.384
C6:C7: 1.392
C7:C8: 1.382
C8-N9: 1.472
N9=O10: 1.222
N9-O11: 1.223
C8:C12: 1.387
C12:C4: 1.397

angle: value (degrees)
N1-C2-N3: 118.0
C2-N3-C4: 121.3
N3-C4-C5: 119.7
N3-C4-C12: 121.9
C5-C4-C12: 118.4
C4-C5-C6: 121.2
C5-C6-C7: 120.9
C6-C7-C8: 117.0
C7-C8-N9: 118.6
C7-C8-C12: 123.7
N9-C8-C12: 117.7
C8-N9-O10: 117.6
C8-N9-O11: 117.7
O10-N9-O11: 124.6

NCc1cccc(NCBr)c1:

bond: length (Å)
N1-C2: 1.465
C2-C3: 1.508
C3:C4: 1.391
C4:C5: 1.393
C5:C6: 1.385
C6:C7: 1.398
C7-N8: 1.401
N8-C9: 1.392
C9-Br10: 2.023
C7:C11: 1.392
C11:C3: 1.396

angle: value (degrees)
N1-C2-C3: 114.4
C2-C3-C4: 121.0
C2-C3-C11: 119.4
C4-C3-C11: 119.5
C3-C4-C5: 119.9
C4-C5-C6: 120.5
C5-C6-C7: 120.0
C6-C7-N8: 118.4
C6-C7-C11: 119.4
N8-C7-C11: 122.2
C7-N8-C9: 122.4
N8-C9-Br10: 114.9
C7-C11-C3: 120.6